**Calculated proton affinity by substituent (gas phase, 298.15 K, from a machine-learned potential, ±2 kJ/mol)**

substituent: molecule | product | proton affinity (kJ/mol)
hydroxy: N#CCNc1cccc(O)c1 | N#CC[NH2+]c1cccc(O)c1 | 860
vinyl: C=Cc1cccc(NCC#N)c1 | C=Cc1cccc([NH2+]CC#N)c1 | 862
dimethylamino: CN(C)c1cccc(NCC#N)c1 | CN(C)c1cccc([NH2+]CC#N)c1 | 888
aminomethyl: N#CCNc1cccc(CN)c1 | N#CC[NH2+]c1cccc(CN)c1 | 876
ethyl: CCc1cccc(NCC#N)c1 | CCc1cccc([NH2+]CC#N)c1 | 868
chloro: N#CCNc1cccc(Cl)c1 | N#CC[NH2+]c1cccc(Cl)c1 | 841
carbamoyl: N#CCNc1cccc(C(N)=O)c1 | N#CC[NH2+]c1cccc(C(N)=O)c1 | 854
methylsulfonyl: CS(=O)(=O)c1cccc(NCC#N)c1 | CS(=O)(=O)c1cccc([NH2+]CC#N)c1 | 828
methylthio: CSc1cccc(NCC#N)c1 | CSc1cccc([NH2+]CC#N)c1 | 865
phenyl: N#CCNc1cccc(-c2ccccc2)c1 | N#CC[NH2+]c1cccc(-c2ccccc2)c1 | 866
bromo: N#CCNc1cccc(Br)c1 | N#CC[NH2+]c1cccc(Br)c1 | 842
amino: N#CCNc1cccc(N)c1 | N#CC[NH2+]c1cccc(N)c1 | 874